Conformers, computed (gas phase, atoms numbered as in the SMILES, hydrogens last, ±0.004 eV)

**NC(=O)[C@@H]1CCc2cc(Br)ccc2NC1**

conformer  shape                                 relative energy (eV)
1          H16-N1-C2-O3 -2°; N1-C2-C4-C5 -111°   0.000
2          H16-N1-C2-O3 172°; N1-C2-C4-C5 80°    0.005
3          H16-N1-C2-O3 -169°; N1-C2-C4-C5 -28°  0.053
4          H16-N1-C2-O3 -4°; N1-C2-C4-C5 -98°    0.053
5          H16-N1-C2-O3 -10°; N1-C2-C4-C5 -163°  0.135

**C[S@@](=O)[C@H](C=O)CCN**

conformer  shape                                                                                                                      relative energy (eV)
1          C1-S2-C4-C5 73°; S2-C4-C5-O6 -81°; S2-C4-C7-C8 -156°; C4-C7-C8-N9 -52°; C7-C8-N9-H19 -67°                                  0.000
2          C1-S2-C4-C5 71°; S2-C4-C5-O6 -116°; S2-C4-C7-C8 -156°; C4-C7-C8-N9 59°; C7-C8-N9-H19 66°                                   0.048
3          C1-S2-C4-C5 -58°; S2-C4-C5-O6 104°; S2-C4-C7-C8 -67°; C4-C7-C8-N9 -58°; C7-C8-N9-H19 172°                                  0.065
4          C1-S2-C4-C5 -57°; S2-C4-C5-O6 130°; S2-C4-C7-C8 176°; C4-C7-C8-N9 54°; C7-C8-N9-H19 163°                                   0.067
5          C1-S2-C4-C5 79°; S2-C4-C5-O6 -19°; S2-C4-C7-C8 -57°; C4-C7-C8-N9 -47°; C7-C8-N9-H19 -154°; hydrogen bond N9-H···O3 2.20 Å  0.073

**O=C(O)Cc1nccc(-c2ccco2)n1**

conformer  shape                                                                                                        relative energy (eV)
1          O1-C2-O3-H16 -175°; O1-C2-C4-C5 146°; C2-C4-C5-N6 43°; C8-C9-C10-C11 -179°; hydrogen bond O3-H···N6 1.80 Å   0.000
2          O1-C2-O3-H16 175°; O1-C2-C4-C5 -148°; C2-C4-C5-N6 140°; C8-C9-C10-C11 179°; hydrogen bond O3-H···N15 1.78 Å  0.016
3          O1-C2-O3-H16 0°; O1-C2-C4-C5 1°; C2-C4-C5-N6 90°; C8-C9-C10-C11 -178°                                        0.039
4          O1-C2-O3-H16 -1°; O1-C2-C4-C5 135°; C2-C4-C5-N6 125°; C8-C9-C10-C11 179°                                     0.057
5          O1-C2-O3-H16 1°; O1-C2-C4-C5 -141°; C2-C4-C5-N6 62°; C8-C9-C10-C11 -179°                                     0.066

**C=C[C@@](N)(Cl)Oc1cnnnc1N**

conformer  shape                                                                                                                          relative energy (eV)
1          C1-C2-C3-N4 4°; C2-C3-N4-H17 180°; C2-C3-O6-C7 56°; C3-O6-C7-C8 25°; N11-C12-N13-H20 165°                                      0.000
2          C1-C2-C3-N4 7°; C2-C3-N4-H17 -180°; C2-C3-O6-C7 23°; C3-O6-C7-C8 -114°; N11-C12-N13-H20 163°; hydrogen bond N13-H···N4 2.10 Å  0.013
3          C1-C2-C3-N4 -128°; C2-C3-N4-H17 -178°; C2-C3-O6-C7 -44°; C3-O6-C7-C8 -81°; N11-C12-N13-H20 -160°                               0.018
4          C1-C2-C3-N4 13°; C2-C3-N4-H17 179°; C2-C3-O6-C7 83°; C3-O6-C7-C8 -82°; N11-C12-N13-H20 -153°                                   0.045

**C=CC1CCN(C=O)CC1**

conformer  shape                                relative energy (eV)
1          C1-C2-C3-C4 119°; C5-N6-C7-O8 177°   0.000
2          C1-C2-C3-C4 1°; C5-N6-C7-O8 -178°    0.015
3          C1-C2-C3-C4 136°; C5-N6-C7-O8 177°   0.077
4          C1-C2-C3-C4 -117°; C5-N6-C7-O8 177°  0.078
5          C1-C2-C3-C4 114°; C5-N6-C7-O8 2°     0.241

**O=C(CO)OC(=O)CC(F)F**

conformer  shape                                                                                                                      relative energy (eV)
1          O1-C2-C3-O4 163°; C2-C3-O4-H14 88°; O1-C2-O5-C6 132°; C2-O5-C6-O7 -10°; O5-C6-C8-C9 -166°; hydrogen bond O4-H···O7 2.25 Å  0.000
2          O1-C2-C3-O4 1°; C2-C3-O4-H14 -3°; O1-C2-O5-C6 180°; C2-O5-C6-O7 -1°; O5-C6-C8-C9 163°; hydrogen bond O4-H···O1 2.06 Å      0.007
3          O1-C2-C3-O4 7°; C2-C3-O4-H14 -9°; O1-C2-O5-C6 173°; C2-O5-C6-O7 -6°; O5-C6-C8-C9 165°; hydrogen bond O4-H···O1 2.07 Å      0.009
4          O1-C2-C3-O4 161°; C2-C3-O4-H14 94°; O1-C2-O5-C6 133°; C2-O5-C6-O7 -17°; O5-C6-C8-C9 -80°                                   0.012
5          O1-C2-C3-O4 -4°; C2-C3-O4-H14 7°; O1-C2-O5-C6 -26°; C2-O5-C6-O7 -26°; O5-C6-C8-C9 -107°; hydrogen bond O4-H···O1 2.13 Å    0.033